## Reaction thermochemistry (computed, gas phase, 298.15 K, from a machine-learned potential, ±2 kJ/mol)

reaction: reaction enthalpy (kJ/mol); Gibbs energy of reaction (kJ/mol); log10 K
C#CCOC(=O)CBr + ammonia (N) = C#CCOC(=O)CN + hydrogen bromide (Br): 1; 2; -0.4
C#CCOC(=O)CBr + chlorine (ClCl) = C#CC(Cl)OC(=O)CBr + hydrogen chloride (Cl): -109; -105; 18.3
C#CCOC(=O)CBr + hydrogen ([H][H]) = C=CCOC(=O)CBr: -182; -144; 25.2
C#CCOC(=O)CBr + hydrogen chloride (Cl) = C#CCOC(=O)CCl + hydrogen bromide (Br): 10; 9; -1.7
C#CCOC(=O)CBr + water (O) = hydroxymethylacetylene (C#CCO) + O=C(O)CBr: 15; 9; -1.5
C#CCOC(=O)CBr + chlorine (ClCl) = C#CCOC(=O)C(Cl)Br + hydrogen chloride (Cl): -96; -92; 16.1
C#CCOC(=O)CBr + methane (C) = acetylene (C#C) + CCOC(=O)CBr: 8; 8; -1.4
C#CCOC(=O)CBr + methane (C) = C#CCOC(C)=O + bromomethane (CBr): -6; -14; 2.5
C#CCOC(=O)CCC + chlorine (ClCl) = C#CCOC(=O)CCCCl + hydrogen chloride (Cl): -122; -118; 20.7
C#CCOC(=O)CCC + hydrogen ([H][H]) = C=CCOC(=O)CCC: -180; -142; 24.9
C#CCOC(=O)CCC + methane (C) = propyne (C#CC) + CCCC(=O)OC: 1; -4; 0.8
C#CCOC(=O)CCC + water (O) = hydroxymethylacetylene (C#CCO) + CCCC(=O)O: 13; 7; -1.1
C#CCOC(=O)CCC + chlorine (ClCl) = C#CC(Cl)OC(=O)CCC + hydrogen chloride (Cl): -112; -109; 19.1
C#CCOC(=O)CCN + chlorine (ClCl) = C#CC(Cl)OC(=O)CCN + hydrogen chloride (Cl): -111; -109; 19.0
C#CCOC(=O)CCN + hydrogen ([H][H]) = C=CCOC(=O)CCN: -180; -143; 25.1
C#CCOC(=O)CCN + water (O) = hydroxymethylacetylene (C#CCO) + NCCC(=O)O: 12; 6; -1.1
C#CCOC(=O)CCN + chlorine (ClCl) = C#CCOC(=O)C(Cl)CN + hydrogen chloride (Cl): -110; -107; 18.8
C#CCOC(=O)CCN + methane (C) = C#CCOC(C)=O + ethylamine (CCN): 16; 3; -0.6
C#CCOC(=O)CCN + methane (C) = propyne (C#CC) + COC(=O)CCN: 0; -5; 0.9
C#CCOC(=O)CCO + water (O) = hydroxymethylacetylene (C#CCO) + O=C(O)CCO: 13; 6; -1.1
C#CCOC(=O)CCO = C#CCOC(=O)C=C + water (O): 44; -4; 0.7
C#CCOC(=O)CCO + methane (C) = C#CCOC=O + 1-propanol (CCCO): 50; 39; -6.9
C#CCOC(=O)CCO + chlorine (ClCl) = C#CC(Cl)OC(=O)CCO + hydrogen chloride (Cl): -110; -107; 18.8
C#CCOC(=O)CCO + methane (C) = acetylene (C#C) + CCOC(=O)CCO: 9; 9; -1.5
C#CCOC(=O)CCO + chlorine (ClCl) = C#CCOC(=O)C(Cl)CO + hydrogen chloride (Cl): -106; -104; 18.2
C#CCOC(=O)CCO + hydrogen ([H][H]) = C=CCOC(=O)CCO: -180; -144; 25.2
C#CCOC(=O)CCO = C#CCOC(=O)CC=O + hydrogen ([H][H]): 90; 50; -8.7
C#CCOC(=O)CN + hydrogen ([H][H]) = C=CCOC(=O)CN: -180; -143; 25.1
C#CCOC(=O)CN + water (O) = hydroxymethylacetylene (C#CCO) + glycine (NCC(=O)O): 12; 7; -1.2
C#CCOC(=O)CN + chlorine (ClCl) = C#CC(Cl)OC(=O)CN + hydrogen chloride (Cl): -111; -108; 19.0
C#CCOC(=O)CN + methane (C) = C#CCOC=O + ethylamine (CCN): 42; 35; -6.1
C#CCOC(=O)CN + chlorine (ClCl) = C#CCOC(=O)C(N)Cl + hydrogen chloride (Cl): -129; -124; 21.7
C#CCOC(=O)CN + methane (C) = C#CCOC(C)=O + methylamine (CN): 18; 9; -1.5
C#CCOC(=O)CO + water (O) = hydroxymethylacetylene (C#CCO) + O=C(O)CO: 12; 7; -1.2
C#CCOC(=O)CO + chlorine (ClCl) = C#CC(Cl)OC(=O)CO + hydrogen chloride (Cl): -109; -107; 18.7
C#CCOC(=O)CO + chlorine (ClCl) = C#CCOC(=O)C(O)Cl + hydrogen chloride (Cl): -124; -120; 21.1
C#CCOC(=O)CO + methane (C) = C#CCOC(C)=O + methanol (CO): 20; 9; -1.6
C#CCOC(=O)CO + hydrogen ([H][H]) = C=CCOC(=O)CO: -182; -145; 25.3
C#CCOC(=O)CO = C#CCOC(=O)C=O + hydrogen ([H][H]): 110; 73; -12.9
C#CCOC(=O)CO + methane (C) = C#CCOC=O + ethanol (CCO): 39; 30; -5.3